Reaction thermochemistry, calculated (gas phase, 298.15 K, machine-learned potential, ±0.7 kcal/mol)

reaction	type	ΔH (kcal/mol)	ΔG (kcal/mol)
CCc1ccnc(C(C)=O)c1 + methane, C → ethane, CC + CC(=O)c1cc(C)ccn1	exchange of groups with methane	2.6	1.3